**Calculated geometry (isolated molecules, Å, at the energy minimum)**

22
C7H10O5
H -0.410 1.645 1.367
C 0.043 -2.900 0.279
H -1.515 0.698 -1.304
H 1.766 -2.536 -0.907
H -2.013 -0.731 0.411
O -2.393 0.151 0.499
H 0.734 2.117 -1.456
C -0.263 1.308 0.343
C 0.770 -0.684 -0.527
H -0.393 -4.623 0.842
O 0.416 -4.140 0.625
C -1.630 1.045 -0.275
O 0.440 0.044 0.540
C 0.548 2.314 -0.409
O 0.690 -0.339 -1.676
O -1.107 -2.542 0.268
H -2.166 1.993 -0.293
C 1.232 -2.053 -0.092
H 0.814 3.628 1.216
H 1.891 -1.990 0.772
C 0.995 3.427 0.168
H 1.549 4.168 -0.391

Structure: C=C[C@@H](CO)OC(=O)CC(=O)O

34
C13H18O2S
H 2.090 2.018 -0.377
H -1.210 1.549 -2.212
C 0.050 0.577 0.879
C -0.483 1.535 -1.399
H -0.488 -2.098 0.825
C -1.361 -1.924 4.096
H -1.714 -2.552 4.901
C -0.441 -0.298 2.004
H -1.320 -0.137 5.284
H -1.151 -0.366 -0.636
H -1.293 -3.521 2.662
H 1.328 -0.913 -0.006
O 0.296 -1.403 -2.273
O 2.287 -0.462 -3.413
C -0.668 -1.662 1.800
C 0.908 1.165 -1.916
H -0.411 2.565 -1.038
H -1.099 0.215 -4.039
C -1.139 -0.570 4.309
C -1.124 -2.468 2.836
H -1.917 1.026 0.117
H 1.268 1.933 -2.605
C 1.411 0.113 0.352
C -0.060 0.121 -4.340
H -0.510 1.289 3.441
C -0.969 0.641 -0.262
S 0.940 -0.306 -2.944
C -0.682 0.234 3.269
C 1.915 1.013 -0.772
H 2.866 0.653 -1.164
H 0.056 -0.711 -5.031
H 0.174 1.592 1.277
H 0.314 1.036 -4.791
H 2.135 0.113 1.168

Structure: CS(=O)(=O)[C@H]1CC[C@@H](c2ccccc2)CC1

34
C13H18O2S
C -0.176 -0.385 0.812
H 0.783 1.503 1.236
H -0.756 -0.998 3.389
H 0.054 2.795 -3.889
C -0.883 3.138 -3.458
C 0.206 -1.393 3.090
C 0.528 0.898 0.365
H -0.720 3.823 -2.632
C 2.207 -2.622 3.627
O -2.048 0.905 -4.055
H -2.382 -0.147 -0.878
C -0.568 -1.215 -0.413
H -1.698 -1.011 -2.250
H 0.602 -2.271 5.007
C -0.734 0.866 -1.800
H 0.338 -1.544 -0.931
C 0.659 -1.172 1.791
H -1.249 2.040 -0.088
H -1.094 -2.117 -0.095
C 1.903 -1.692 1.424
C -0.338 1.711 -0.594
H 2.805 -3.180 4.334
H 0.144 0.616 -2.403
C 2.671 -2.410 2.332
O -2.941 2.236 -2.156
S -1.823 1.743 -2.911
H -1.496 3.609 -4.223
H 3.631 -2.804 2.030
H 2.278 -1.536 0.420
H 0.203 2.604 -0.907
H 1.470 0.636 -0.126
C 0.972 -2.112 4.003
C -1.446 -0.418 -1.372
H -1.100 -0.094 1.324

Structure: CS(=O)(=O)[C@H]1CC[C@H](c2ccccc2)CC1

33
C12H17NOS2
C -1.486 0.515 -0.301
H 0.286 0.791 2.529
S -2.339 -1.393 -2.182
H 3.239 0.856 -0.562
H -0.234 0.017 -1.794
H -3.643 -0.310 -3.828
C 2.822 0.405 0.331
C -3.453 -0.108 -2.777
H -0.211 2.792 -1.313
C 0.389 1.922 -1.041
H -2.993 0.874 -2.681
C 1.688 0.965 0.921
H 1.745 2.983 0.211
H 1.372 -1.199 3.524
H -2.248 -2.764 0.437
C -2.206 -0.821 -0.471
N -0.430 0.726 -1.106
H 0.768 -1.552 0.199
H -1.454 -1.530 1.416
C -1.575 -1.909 0.402
H -4.394 -0.129 -2.232
H 4.308 -1.140 0.409
O -1.856 1.306 0.556
C 3.430 -0.719 0.879
C 2.913 -1.299 2.034
H -3.215 -0.646 -0.094
C 1.019 2.176 0.332
S 0.005 -2.585 -0.178
C 1.174 0.370 2.073
H 3.384 -2.173 2.460
H 0.245 2.523 1.011
H 1.166 1.804 -1.795
C 1.784 -0.750 2.631

Structure: CS[C@@H](CS)C(=O)NCCc1ccccc1

21
C8H11NO
N 2.352 -0.423 -2.274
H 0.306 -1.702 -1.056
H 2.577 -1.355 -0.354
H -3.044 1.397 2.567
H -1.903 -0.702 -0.986
H 2.905 0.288 -2.729
C 1.246 0.167 -1.521
C -1.636 -0.239 -0.044
C -2.281 0.937 1.955
H -3.645 0.368 0.397
H 1.050 0.275 1.941
C 0.748 -0.860 -0.506
C 0.024 0.313 1.605
C -0.309 -0.264 0.382
H 1.627 1.026 -0.968
C -0.960 0.909 2.387
H 0.410 0.505 -2.140
H -0.694 1.350 3.338
C -2.619 0.360 0.735
O 1.838 -1.311 0.267
H 2.006 -1.039 -2.998

Structure: NC[C@@H](O)c1ccccc1